Bond dissociation enthalpies of CC(CO)N(C)C, computed (isolated molecules, 298.15 K, ±0.4 kcal/mol)

bond	radicals formed	bond dissociation enthalpy (kcal/mol)
C-C	[CH3] (methyl radical) + CN(C)[CH]CO	82.0
C-C	C[CH]N(C)C + [CH2]O	80.5
C-O	[CH2]C(C)N(C)C + [OH] (hydroxyl radical)	96.9
C-N	C[CH]CO + C[N]C	80.3
C-N	C[N]C(C)CO + [CH3] (methyl radical)	78.0
C-H	[CH2]C(CO)N(C)C + [H] (hydrogen atom)	102.1
C-H	C[C](CO)N(C)C + [H] (hydrogen atom)	93.8
C-H	CC([CH]O)N(C)C + [H] (hydrogen atom)	93.2
O-H	CC(C[O])N(C)C + [H] (hydrogen atom)	104.7
C-H	[CH2]N(C)C(C)CO + [H] (hydrogen atom)	92.4